Enthalpies of homolysis of CN=C(C)c1ccncc1, calculated (gas phase, 298.15 K, ±0.5 kcal/mol):

bond: radicals formed | enthalpy of homolysis (kcal/mol)
C-N: [CH3] + CC(=[N])c1ccncc1 | 73.5
C-H: [CH2]N=C(C)c1ccncc1 + [H] | 83.3
C-C: CN=[C]c1ccncc1 + [CH3] | 86.8
C-H: [CH2]C(=NC)c1ccncc1 + [H] | 91.6
C-C: C[C]=NC + [c]1ccncc1 | 99.6
C-H: CN=C(C)c1c[c]ncc1 + [H] | 107.2
C-H: CN=C(C)c1[c]cncc1 + [H] | 111.7